# Isomers, calculated (isolated molecules, 298.15 K)

## C10H15F2N5S (±3 kJ/mol)

isomer: relative enthalpy (kJ/mol)
- C[C@H](c1cnnc(NN)n1)[C@]1(C(F)F)CCSC1: 0.0
- CS[C@]1(Nc2cc(C(F)F)nnn2)CCCNC1: 27.4

## C9H17NO2S (±1 kJ/mol)

- CS[C@H]1C[C@H](/C=N/O)CCC[C@@H]1O: 0.0
- CS[C@H]1C[C@@H](/C=N/O)CCC[C@H]1O: 0.2
- CS[C@H]1C[C@H](/C=N\O)CCC[C@@H]1O: 2.3
- CS[C@H]1C[C@H](/C=N\O)CCC[C@H]1O: 3.6

## C12H13NO2 (±1 kJ/mol)

- CC(=O)/C=C/c1cccc(NC(C)=O)c1: 0.0
- CC(=O)/C=C\c1cccc(NC(C)=O)c1: 19.5

## C15H15NS (±1.1 kJ/mol)

- C(=N/[C@H]1CCCS1)/c1ccc2ccccc2c1: 25.3
- C(=N\[C@H]1CCCS1)/c1ccc2ccccc2c1: 0.0